## Bond dissociation enthalpies (calculated, gas phase, 298.15 K, some bonds left out, machine-learned potential, ±0.5 kcal/mol)

### Nc1ccc(C(N)C(=O)NCCO)cc1

{"bond": "C-N", "radicals_formed": "amino radical, [NH2] + NC(C(=O)NCCO)c1cc[c]cc1", "bond_dissociation_enthalpy_kcal_per_mol": 104.6}
{"bond": "C-C", "radicals_formed": "Nc1cc[c]cc1 + N[CH]C(=O)NCCO", "bond_dissociation_enthalpy_kcal_per_mol": 91.6}
{"bond": "C-N", "radicals_formed": "Nc1ccc([CH]C(=O)NCCO)cc1 + amino radical, [NH2]", "bond_dissociation_enthalpy_kcal_per_mol": 74.7}
{"bond": "C-C", "radicals_formed": "N[CH]c1ccc(N)cc1 + O=[C]NCCO", "bond_dissociation_enthalpy_kcal_per_mol": 73.0}
{"bond": "C-N", "radicals_formed": "Nc1ccc(C(N)[C]=O)cc1 + [NH]CCO", "bond_dissociation_enthalpy_kcal_per_mol": 100.0}
{"bond": "C-N", "radicals_formed": "[NH]C(=O)C(N)c1ccc(N)cc1 + [CH2]CO", "bond_dissociation_enthalpy_kcal_per_mol": 100.7}
{"bond": "C-C", "radicals_formed": "[CH2]NC(=O)C(N)c1ccc(N)cc1 + [CH2]O", "bond_dissociation_enthalpy_kcal_per_mol": 82.6}
{"bond": "C-O", "radicals_formed": "[CH2]CNC(=O)C(N)c1ccc(N)cc1 + hydroxyl radical, [OH]", "bond_dissociation_enthalpy_kcal_per_mol": 97.3}
{"bond": "N-H", "radicals_formed": "[NH]c1ccc(C(N)C(=O)NCCO)cc1 + hydrogen atom, [H]", "bond_dissociation_enthalpy_kcal_per_mol": 91.2}
{"bond": "C-H", "radicals_formed": "Nc1[c]cc(C(N)C(=O)NCCO)cc1 + hydrogen atom, [H]", "bond_dissociation_enthalpy_kcal_per_mol": 113.4}
{"bond": "C-H", "radicals_formed": "Nc1c[c]c(C(N)C(=O)NCCO)cc1 + hydrogen atom, [H]", "bond_dissociation_enthalpy_kcal_per_mol": 112.4}
{"bond": "C-H", "radicals_formed": "N[C](C(=O)NCCO)c1ccc(N)cc1 + hydrogen atom, [H]", "bond_dissociation_enthalpy_kcal_per_mol": 79.5}
{"bond": "N-H", "radicals_formed": "[NH]C(C(=O)NCCO)c1ccc(N)cc1 + hydrogen atom, [H]", "bond_dissociation_enthalpy_kcal_per_mol": 100.8}
{"bond": "N-H", "radicals_formed": "Nc1ccc(C(N)C(=O)[N]CCO)cc1 + hydrogen atom, [H]", "bond_dissociation_enthalpy_kcal_per_mol": 109.2}
{"bond": "C-H", "radicals_formed": "Nc1ccc(C(N)C(=O)N[CH]CO)cc1 + hydrogen atom, [H]", "bond_dissociation_enthalpy_kcal_per_mol": 93.5}
{"bond": "C-H", "radicals_formed": "Nc1ccc(C(N)C(=O)NC[CH]O)cc1 + hydrogen atom, [H]", "bond_dissociation_enthalpy_kcal_per_mol": 92.6}
{"bond": "O-H", "radicals_formed": "Nc1ccc(C(N)C(=O)NCC[O])cc1 + hydrogen atom, [H]", "bond_dissociation_enthalpy_kcal_per_mol": 106.5}

### C#CC(N)C(=O)OC

{"bond": "C-C", "radicals_formed": "[C]#C + COC(=O)[CH]N", "bond_dissociation_enthalpy_kcal_per_mol": 101.8}
{"bond": "C-N", "radicals_formed": "C#C[CH]C(=O)OC + amino radical, [NH2]", "bond_dissociation_enthalpy_kcal_per_mol": 70.4}
{"bond": "C-C", "radicals_formed": "C#C[CH]N + CO[C]=O", "bond_dissociation_enthalpy_kcal_per_mol": 72.7}
{"bond": "C-O", "radicals_formed": "C#CC(N)[C]=O + methoxy radical, C[O]", "bond_dissociation_enthalpy_kcal_per_mol": 100.1}
{"bond": "C-H", "radicals_formed": "[C]#CC(N)C(=O)OC + hydrogen atom, [H]", "bond_dissociation_enthalpy_kcal_per_mol": 133.1}
{"bond": "C-H", "radicals_formed": "C#C[C](N)C(=O)OC + hydrogen atom, [H]", "bond_dissociation_enthalpy_kcal_per_mol": 71.7}
{"bond": "N-H", "radicals_formed": "C#CC([NH])C(=O)OC + hydrogen atom, [H]", "bond_dissociation_enthalpy_kcal_per_mol": 102.8}
{"bond": "C-H", "radicals_formed": "C#CC(N)C(=O)O[CH2] + hydrogen atom, [H]", "bond_dissociation_enthalpy_kcal_per_mol": 99.9}